## Conformers (calculated, gas phase, atoms numbered as in the SMILES, hydrogens last, from a machine-learned potential, ±0.1 kcal/mol)

### C=CO[C@H](/C=C/CC#N)[C@H]1CO1

conformer	shape	energy above the lowest (kcal/mol)
1	C1-C2-O3-C4 7°; C2-O3-C4-C5 -82°; O3-C4-C5-C6 -9°; C5-C6-C7-C8 1°; O3-C4-C10-C11 -152°	0.00
2	C1-C2-O3-C4 -176°; C2-O3-C4-C5 -169°; O3-C4-C5-C6 -3°; C5-C6-C7-C8 1°; O3-C4-C10-C11 -154°	0.43
3	C1-C2-O3-C4 7°; C2-O3-C4-C5 -83°; O3-C4-C5-C6 -5°; C5-C6-C7-C8 120°; O3-C4-C10-C11 91°	0.99
4	C1-C2-O3-C4 9°; C2-O3-C4-C5 -83°; O3-C4-C5-C6 -3°; C5-C6-C7-C8 -121°; O3-C4-C10-C11 90°	1.20
5	C1-C2-O3-C4 8°; C2-O3-C4-C5 -82°; O3-C4-C5-C6 -7°; C5-C6-C7-C8 -120°; O3-C4-C10-C11 -152°	1.45

### C=CO[C@H](/C=C/CC#N)[C@@H]1CO1

conformer	shape	energy above the lowest (kcal/mol)
1	C1-C2-O3-C4 10°; C2-O3-C4-C5 -84°; O3-C4-C5-C6 -7°; C5-C6-C7-C8 1°; O3-C4-C10-C11 16°	0.00
2	C1-C2-O3-C4 -176°; C2-O3-C4-C5 -157°; O3-C4-C5-C6 1°; C5-C6-C7-C8 0°; O3-C4-C10-C11 19°	0.26
3	C1-C2-O3-C4 8°; C2-O3-C4-C5 -83°; O3-C4-C5-C6 -3°; C5-C6-C7-C8 -121°; O3-C4-C10-C11 -98°	0.31
4	C1-C2-O3-C4 0°; C2-O3-C4-C5 -78°; O3-C4-C5-C6 132°; C5-C6-C7-C8 -124°; O3-C4-C10-C11 159°	0.54
5	C1-C2-O3-C4 2°; C2-O3-C4-C5 -81°; O3-C4-C5-C6 130°; C5-C6-C7-C8 -3°; O3-C4-C10-C11 18°	0.72

### C=CO[C@H](/C=C\CC#N)[C@H]1CO1

conformer	shape	energy above the lowest (kcal/mol)
1	C1-C2-O3-C4 2°; C2-O3-C4-C5 -74°; O3-C4-C5-C6 157°; C5-C6-C7-C8 -104°; O3-C4-C10-C11 104°	0.00
2	C1-C2-O3-C4 -6°; C2-O3-C4-C5 -162°; O3-C4-C5-C6 131°; C5-C6-C7-C8 103°; O3-C4-C10-C11 -171°	1.38
3	C1-C2-O3-C4 5°; C2-O3-C4-C5 -74°; O3-C4-C5-C6 -31°; C5-C6-C7-C8 -138°; O3-C4-C10-C11 -149°	1.41
4	C1-C2-O3-C4 4°; C2-O3-C4-C5 -75°; O3-C4-C5-C6 -25°; C5-C6-C7-C8 115°; O3-C4-C10-C11 96°	1.75
5	C1-C2-O3-C4 3°; C2-O3-C4-C5 -74°; O3-C4-C5-C6 -31°; C5-C6-C7-C8 112°; O3-C4-C10-C11 -149°	1.78